Geometry and vibrations (calculated, gas phase, Å, at the energy minimum):

C=C(C)[C@@H](C)O, C5H10O:

16
C=C(C)[C@@H](C)O C5H10O
H 0.803 -0.970 -1.878
O -1.919 -0.279 -0.121
H 1.424 2.157 1.142
H -0.788 0.890 -1.401
H 0.462 2.485 -0.402
C -0.169 -1.158 -1.426
H 1.229 0.033 2.250
C 0.297 0.538 0.386
C -0.654 0.071 -0.687
C 0.750 1.793 0.378
C 0.677 -0.452 1.447
H 1.303 -1.243 1.033
H -0.878 -1.422 -2.207
H -0.210 -0.927 1.864
H -0.085 -2.001 -0.743
H -2.241 0.484 0.364

Harmonic vibrations (cm^-1): 72, 176, 214, 258, 278, 344, 361, 443, 544, 581, 744, 779, 920, 926, 968, 1006, 1062, 1071, 1096, 1133, 1282, 1332, 1354, 1393, 1412, 1428, 1460, 1486, 1495, 1503, 1514, 1702, 3012, 3039, 3051, 3104, 3131, 3134, 3137, 3139, 3228, 3832
Zero-point energy: 88.8 kcal/mol
Entropy at 298.15 K (vibrations below 60 cm^-1 counted as 60): 348.5 J/(mol K)
Rotational constants (GHz): 4.684, 2.634, 2.511

C=C(C)[C@@H](O)CB(O)O, C5H11BO3:

20
C=C(C)[C@@H](O)CB(O)O C5H11BO3
H -0.894 -0.615 -1.465
H 2.495 0.398 0.032
B -1.862 1.300 -0.957
C -0.645 0.290 -0.910
C 2.217 -0.626 -0.213
O 0.145 1.137 1.164
H -3.374 1.935 -1.973
H 1.728 -2.860 1.282
H -0.012 -2.442 1.746
O -2.698 1.255 -2.034
H 0.197 0.751 -1.435
H -1.410 2.162 0.693
H 0.460 0.910 2.042
H 2.052 -0.667 -1.290
C -0.196 -0.093 0.491
H -1.028 -0.564 1.025
C 0.897 -2.170 1.225
O -2.099 2.216 0.019
C 0.980 -1.034 0.529
H 3.048 -1.284 0.029

Harmonic vibrations (cm^-1): 55, 74, 93, 143, 181, 241, 274, 323, 345, 394, 440, 446, 528, 562, 583, 636, 740, 759, 808, 818, 874, 930, 965, 1011, 1038, 1038, 1066, 1078, 1127, 1166, 1236, 1295, 1334, 1352, 1390, 1408, 1420, 1444, 1457, 1466, 1490, 1506, 1701, 3014, 3037, 3042, 3094, 3107, 3133, 3140, 3228, 3737, 3830, 3850
Zero-point energy: 105.0 kcal/mol
Entropy at 298.15 K (vibrations below 60 cm^-1 counted as 60): 416.8 J/(mol K)
Rotational constants (GHz): 3.123, 0.831, 0.772

C=C(C)[C@@H](O)CBr, C5H9BrO:

16
C=C(C)[C@@H](O)CBr C5H9BrO
H -2.072 1.442 -0.464
H 1.759 0.722 1.693
Br -3.124 -0.083 1.391
H 1.954 -0.793 -1.664
O -1.172 1.236 -0.734
C 1.865 0.258 0.722
C 0.823 0.128 -0.101
H 2.848 -0.091 0.440
H -0.883 -1.120 1.650
H 0.275 -1.338 -1.579
C -1.348 -0.633 0.800
H -0.436 1.254 1.201
H 0.633 0.250 -2.224
C -0.545 0.577 0.348
C 0.932 -0.474 -1.469
H -1.510 -1.336 -0.011

Harmonic vibrations (cm^-1): 56, 90, 152, 178, 203, 282, 358, 394, 462, 517, 558, 667, 741, 822, 874, 925, 979, 1024, 1037, 1073, 1117, 1191, 1238, 1249, 1324, 1377, 1407, 1422, 1458, 1471, 1486, 1502, 1706, 3026, 3042, 3105, 3110, 3138, 3144, 3182, 3234, 3790
Zero-point energy: 83.1 kcal/mol
Entropy at 298.15 K (vibrations below 60 cm^-1 counted as 60): 389.3 J/(mol K)
Rotational constants (GHz): 4.220, 0.753, 0.714